**Calculated isomers of C12H11N7S (isolated molecules, 298.15 K, ±4 kJ/mol)**

isomer: relative enthalpy (kJ/mol)
CC(C)[C@H](C#N)c1nc(C#Cc2ncc(S)nn2)n[nH]1: 0.0
CC(C)(CC#Cc1nc2ccnnc2s1)n1cnnn1: 41.5